Tautomeric equilibria (computed, gas phase, 298.15 K, from a machine-learned potential, ±1.5 kJ/mol):

tautomer A: tautomer B | ΔH (A to B) (kJ/mol) | ΔG (A to B) (kJ/mol)
C[Si](C)(C)OC=CS: C[Si](C)(C)OCC=S | 28.8 | 29.7
Cc1ncc(CO)s1: C=C1NC=C(CO)S1 | 95.1 | 95.0
CC(=O)CC(C)=C=O: C=C(O)CC(C)=C=O | 47.5 | 50.1
CC(=O)CC(C)=C=O: CC(=C=O)C=C(C)O | 32.2 | 33.6
CSc1cc(S)ccn1: CSc1cc(=S)cc[nH]1 | 37.1 | 39.1
CSc1cc(S)ccn1: CSC1=NC=CC(=S)C1 | 84.6 | 84.5
Nc1cc(CO)[nH]n1: N=c1cc(CO)[nH][nH]1 | 86.9 | 88.9
Nc1cc(CO)[nH]n1: Nc1cc(CO)n[nH]1 | 7.0 | 5.6
Nc1cc(CO)[nH]n1: N=C1CC(CO)=NN1 | 57.6 | 57.3
Nc1cc(CO)[nH]n1: NC1=NN=C(CO)C1 | 56.7 | 56.6
CC(=O)OC1CNC1=O: CC(=O)OC1=C(O)NC1 | 117.0 | 119.7
CC(=O)OC1CNC1=O: C=C(O)OC1CNC1=O | 103.3 | 110.0
CC(=O)OC1CNC1=O: C=C(O)OC1CN=C1O | 171.3 | 175.5
CC(=O)OC1CNC1=O: CC(=O)OC1CN=C1O | 57.5 | 61.5